**Calculated conformers (isolated molecules, atoms numbered as in the SMILES, hydrogens last, ±0.004 eV)**

**C=C(C)[C@H]1CC=CC(=O)C1**

conformer: shape | relative energy (eV)
1: C1-C2-C4-C5 -112° | 0.000
2: C1-C2-C4-C5 -126° | 0.033
3: C1-C2-C4-C5 117° | 0.070

**C=CC[C@H]1CC=CC(=O)C1**

1: C1-C2-C3-C4 -118°; C2-C3-C4-C5 62° | 0.000
2: C1-C2-C3-C4 114°; C2-C3-C4-C5 -64° | 0.027
3: C1-C2-C3-C4 113°; C2-C3-C4-C5 61° | 0.027
4: C1-C2-C3-C4 -119°; C2-C3-C4-C5 65° | 0.028
5: C1-C2-C3-C4 15°; C2-C3-C4-C5 68° | 0.057